Computed positions (Å) and forces (eV/Å, ±0.009), distorted molecules. Atoms in the order of the SMILES, hydrogens last

COOC(=O)COC(F)(F)F:

Energy above the relaxed shape: 0.97 eV

Positions:
C1 0.60 2.02 -2.05
O2 1.54 1.06 -1.81
O3 1.38 0.65 -0.51
C4 0.62 -0.45 -0.45
O5 -0.12 -0.85 -1.28
C6 0.71 -0.98 0.94
O7 -0.41 -1.98 1.17
C8 -1.53 -1.35 1.79
F9 -1.21 -0.90 2.94
F10 -2.50 -2.11 1.79
F11 -1.90 -0.21 1.12
H12 -0.46 1.56 -1.97
H13 0.65 2.86 -1.29
H14 0.75 2.47 -3.00
H15 1.50 -1.62 1.04
H16 0.71 -0.21 1.68

Forces:
C1 -3.32 1.38 1.60
O2 1.59 -0.24 -1.99
O3 0.77 -0.12 1.72
C4 -1.24 0.11 0.82
O5 -0.10 -0.47 -1.11
C6 -3.24 -1.23 0.30
O7 -0.71 2.54 0.53
C8 4.05 2.44 -3.34
F9 0.39 0.08 2.60
F10 -2.90 -2.96 0.41
F11 0.31 -0.40 -0.44
H12 1.48 0.75 -0.32
H13 0.08 -0.83 -0.61
H14 0.33 -0.15 -0.75
H15 2.48 -1.19 0.30
H16 0.03 0.30 0.30

O=C(O)C(=O)/C=C/[C@H](O)F:

Energy above the relaxed shape: 0.90 eV

Positions:
O1 -0.99 1.94 -2.21
C2 -0.42 2.35 -1.23
O3 -0.21 3.60 -0.98
C4 0.08 1.51 -0.08
O5 0.75 2.05 0.80
C6 -0.11 0.10 -0.18
C7 0.34 -0.76 0.72
C8 0.25 -2.19 0.76
O9 -0.65 -2.55 -0.19
F10 -0.25 -2.60 2.00
H11 0.36 3.75 -0.17
H12 -0.59 -0.34 -1.04
H13 0.95 -0.35 1.68
H14 1.11 -2.69 0.76
H15 -0.63 -3.55 -0.31

Forces:
O1 0.45 -0.09 0.61
C2 -0.86 -0.43 -0.28
O3 0.90 2.54 0.47
C4 1.62 0.52 0.81
O5 -0.79 -0.19 -0.59
C6 -0.52 -2.40 -0.64
C7 2.75 3.32 3.98
C8 -3.90 -0.07 0.32
O9 -0.37 -2.79 -1.35
F10 -0.23 0.33 0.59
H11 -0.90 -0.77 -0.99
H12 -0.22 0.50 -0.06
H13 -1.58 -0.74 -2.41
H14 3.72 -1.69 -0.72
H15 -0.07 1.98 0.26